**Calculated enthalpies of isomers of C6H11N (isolated molecules, 298.15 K, ±0.17 kcal/mol)**

isomer,relative enthalpy (kcal/mol)
C/C=C/C=C/CN,0.0
C/C=C\C=C\CN,1.2
C/C=C/C=C\CN,1.5
C/C=C\C=C/CN,2.9